One bond to hydrogen stretched or pressed: computed positions (Å) and forces (kJ/mol/Å, ±0.9); atoms in the order of the SMILES, hydrogens last

molecule,bond,relaxed length (Å),length (Å),"force on H, away from its neighbour (kJ/mol/Å)",energy above the relaxed shape (kJ/mol)
c1ccc(CC2CCC2)cc1,C1–H12,1.081,1.296,-403.3,53.4
O=C([SiH3])/C=C/[C@@H](O)CO,C6–H15,1.095,0.963,595.7,34.3
C=C(C#CC)/C=C/P(C)C,C5–H14,1.088,1.306,-380.7,50.9
CC[C@@H](CN)CSC,C3–H14,1.094,0.963,595.8,34.3
CC(C)(C)C[C@@H](O)c1ccc(Cl)cc1,C5–H24,1.095,1.204,-247.9,15.1
CO[C@@H]1CC[C@H](Oc2ccccc2)C1,C13–H28,1.081,0.951,648.1,37.1

c1ccc(CC2CCC2)cc1:

atom,x (Å),y (Å),z (Å),Fx (kJ/mol/Å),Fy (kJ/mol/Å),Fz (kJ/mol/Å)
C1,0.518,-2.979,2.023,79.0,-334.5,112.0
C2,1.542,-2.071,1.779,9.8,-17.6,6.0
C3,1.242,-0.780,1.355,-8.1,-0.9,-0.2
C4,-0.079,-0.375,1.170,0.9,-1.4,0.1
C5,-0.405,0.998,0.653,-2.7,0.5,-0.6
C6,-0.590,1.001,-0.855,0.4,3.8,0.4
C7,-0.800,2.350,-1.582,2.3,-2.2,1.5
C8,0.056,1.799,-2.744,1.7,3.3,-0.7
C9,0.642,0.764,-1.758,-1.3,-3.4,-2.1
C10,-1.097,-1.297,1.419,6.6,5.4,-0.5
C11,-0.804,-2.587,1.844,-5.0,-24.2,6.8
H12,0.793,-4.181,2.423,-85.6,373.9,-124.6
H13,2.571,-2.366,1.919,1.6,0.6,0.0
H14,2.043,-0.075,1.171,1.2,-1.3,0.5
H15,0.399,1.692,0.909,0.7,0.7,0.7
H16,-1.316,1.368,1.130,1.0,-0.6,-0.3
H17,-1.385,0.305,-1.131,-0.2,-0.9,-0.5
H18,-0.280,3.152,-1.056,-0.3,-1.1,-0.6
H19,-1.819,2.664,-1.793,-1.5,1.1,-0.3
H20,-0.567,1.318,-3.496,-0.3,-0.4,-0.5
H21,0.746,2.481,-3.236,-1.5,-1.7,0.6
H22,1.544,1.148,-1.280,1.3,0.7,1.1
H23,0.831,-0.245,-2.116,-0.2,0.9,0.7
H24,-2.129,-0.996,1.283,0.1,-1.8,0.6
H25,-1.607,-3.285,2.037,0.2,1.1,-0.2

O=C([SiH3])/C=C/[C@@H](O)CO:

atom,x (Å),y (Å),z (Å),Fx (kJ/mol/Å),Fy (kJ/mol/Å),Fz (kJ/mol/Å)
O1,1.920,-1.310,-2.627,-0.2,-1.0,0.3
C2,1.036,-1.297,-1.782,-0.6,0.7,0.4
Si3,-0.351,-2.624,-1.918,0.1,0.4,-1.2
C4,1.040,-0.268,-0.724,0.3,-1.4,-0.5
C5,0.096,-0.204,0.222,2.0,3.9,-12.6
C6,0.040,0.829,1.303,66.6,252.6,-499.5
O7,1.187,1.661,1.345,9.4,8.6,-4.5
C8,-1.134,1.772,1.088,-1.0,7.1,-17.2
O9,-1.255,2.687,2.151,2.7,-2.2,2.2
H10,0.085,-3.591,-2.933,0.1,0.3,0.0
H11,-1.610,-1.968,-2.325,0.4,-0.3,0.5
H12,-0.575,-3.296,-0.623,-0.2,-0.5,0.4
H13,1.853,0.449,-0.758,-1.8,-0.1,0.1
H14,-0.712,-0.930,0.232,-0.3,-1.2,0.3
H15,-0.085,0.393,2.153,-74.1,-267.8,526.9
H16,1.932,1.148,1.665,0.2,0.7,1.1
H17,-2.062,1.206,1.043,-0.2,0.4,0.4
H18,-0.989,2.284,0.131,-2.5,-0.5,2.6
H19,-0.401,3.120,2.239,-0.8,0.2,0.1

C=C(C#CC)/C=C/P(C)C:

atom,x (Å),y (Å),z (Å),Fx (kJ/mol/Å),Fy (kJ/mol/Å),Fz (kJ/mol/Å)
C1,0.442,0.633,3.418,-0.8,2.7,-0.5
C2,0.256,0.574,2.086,-0.4,-1.3,1.7
C3,0.083,1.767,1.312,-0.2,-0.8,0.1
C4,-0.067,2.753,0.630,9.2,23.6,-4.7
C5,-0.243,3.955,-0.177,225.7,213.3,85.7
C6,0.228,-0.718,1.395,0.8,-2.1,0.6
C7,0.060,-0.881,0.076,-0.9,0.6,-0.5
P8,0.048,-2.522,-0.690,0.1,-0.1,-1.9
C9,1.243,-2.203,-2.053,0.5,-1.5,0.5
C10,-1.506,-2.374,-1.665,1.9,-1.9,-0.4
H11,0.467,1.578,3.940,-0.1,-1.1,-0.4
H12,0.571,-0.274,3.990,0.4,-0.8,0.4
H13,-1.228,4.389,-0.010,13.5,13.4,6.2
H14,0.654,4.853,0.131,-262.4,-260.3,-91.1
H15,-0.147,3.727,-1.236,14.7,12.3,3.2
H16,0.359,-1.590,2.028,0.2,1.1,-0.2
H17,-0.071,0.001,-0.550,-0.1,-0.2,0.1
H18,2.247,-2.110,-1.642,0.0,0.0,-0.1
H19,0.996,-1.292,-2.600,0.3,0.1,-0.7
H20,1.235,-3.046,-2.744,-0.6,1.0,0.8
H21,-1.576,-3.215,-2.355,-0.1,1.0,0.8
H22,-1.538,-1.445,-2.235,-0.4,0.7,-0.5
H23,-2.362,-2.412,-0.995,-1.4,0.3,0.9

CC[C@@H](CN)CSC:

atom,x (Å),y (Å),z (Å),Fx (kJ/mol/Å),Fy (kJ/mol/Å),Fz (kJ/mol/Å)
C1,-2.053,1.146,1.237,2.2,2.0,-3.8
C2,-1.379,-0.218,1.182,-5.4,-9.7,-7.0
C3,0.129,-0.166,0.937,-242.6,-277.1,-431.5
C4,0.696,-1.583,0.934,-7.0,-10.4,-7.0
N5,2.129,-1.594,0.647,1.0,2.9,-0.7
C6,0.509,0.600,-0.327,-4.3,-6.1,-8.9
S7,-0.105,-0.211,-1.826,0.8,1.9,1.5
C8,0.511,0.983,-3.022,-1.8,-0.8,-3.1
H9,-2.041,1.633,0.262,0.4,-0.4,1.3
H10,-3.094,1.051,1.540,-1.2,-0.1,1.3
H11,-1.554,1.803,1.950,0.0,1.5,1.7
H12,-1.546,-0.743,2.126,0.1,0.3,-0.4
H13,-1.850,-0.823,0.404,-1.4,0.8,1.8
H14,0.543,0.310,1.665,255.0,293.5,451.5
H15,0.117,-2.193,0.230,0.9,-2.0,1.0
H16,0.544,-2.012,1.926,0.5,1.4,-0.5
H17,2.273,-1.502,-0.351,-0.1,0.2,0.8
H18,2.524,-2.488,0.905,0.4,-0.4,0.3
H19,1.595,0.675,-0.392,1.0,0.5,0.0
H20,0.105,1.612,-0.294,-0.4,1.2,0.0
H21,0.074,1.964,-2.842,0.0,0.3,-0.1
H22,0.214,0.639,-4.011,0.8,0.4,1.4
H23,1.596,1.051,-2.979,1.2,0.1,0.2

CC(C)(C)C[C@@H](O)c1ccc(Cl)cc1:

atom,x (Å),y (Å),z (Å),Fx (kJ/mol/Å),Fy (kJ/mol/Å),Fz (kJ/mol/Å)
C1,-1.746,-2.545,0.991,-1.8,-1.0,2.1
C2,-1.659,-1.019,0.976,10.6,-1.8,7.4
C3,-1.840,-0.502,2.402,-0.2,-3.5,0.9
C4,-2.778,-0.474,0.090,0.3,-0.1,-0.9
C5,-0.285,-0.655,0.390,154.1,-92.4,121.5
C6,0.067,0.823,0.251,9.2,-8.4,8.9
O7,0.363,1.321,1.552,-1.1,0.8,0.8
C8,1.238,0.999,-0.685,1.4,2.2,-4.6
C9,1.029,1.331,-2.022,1.6,-1.6,3.0
C10,2.095,1.450,-2.907,0.2,-0.4,1.4
C11,3.384,1.237,-2.438,0.4,-0.6,1.7
Cl12,4.722,1.389,-3.527,0.1,0.1,-0.6
C13,3.620,0.910,-1.109,-2.1,0.9,-1.4
C14,2.543,0.792,-0.239,-1.2,-0.2,0.6
H15,-0.965,-2.970,1.623,0.5,0.5,-0.8
H16,-1.632,-2.956,-0.013,0.1,-0.2,-0.8
H17,-2.711,-2.870,1.383,-0.7,0.2,-0.5
H18,-1.040,-0.860,3.050,-0.7,0.1,-1.5
H19,-2.791,-0.858,2.803,0.7,0.5,0.0
H20,-1.831,0.584,2.440,-0.5,1.6,-0.5
H21,-2.803,0.616,0.091,0.0,0.6,0.0
H22,-2.662,-0.813,-0.941,-0.1,0.2,-1.0
H23,-3.746,-0.822,0.451,1.3,0.1,0.0
H24,0.584,-1.162,1.051,-177.6,105.0,-137.5
H25,-0.222,-1.100,-0.608,6.8,-3.8,4.9
H26,-0.787,1.365,-0.169,-1.6,-1.4,-0.8
H27,0.631,2.238,1.464,0.4,1.8,-1.1
H28,0.021,1.499,-2.379,-0.4,0.5,-0.8
H29,1.935,1.709,-3.942,-0.4,0.5,-1.1
H30,4.631,0.752,-0.766,0.7,0.1,-0.3
H31,2.714,0.543,0.799,0.1,-0.3,0.8

CO[C@@H]1CC[C@H](Oc2ccccc2)C1:

atom,x (Å),y (Å),z (Å),Fx (kJ/mol/Å),Fy (kJ/mol/Å),Fz (kJ/mol/Å)
C1,0.681,-4.059,1.149,4.0,3.4,0.7
O2,0.145,-2.947,0.470,-2.0,-2.0,0.3
C3,1.129,-1.999,0.125,2.2,0.3,1.3
C4,1.759,-1.248,1.299,0.1,0.1,1.0
C5,2.277,0.016,0.622,0.0,-1.4,-2.4
C6,1.138,0.421,-0.308,1.4,-0.9,0.7
O7,0.249,1.208,0.486,-1.1,0.8,2.2
C8,-0.804,1.804,-0.135,-9.4,3.3,-13.4
C9,-1.056,1.739,-1.503,3.5,-1.5,0.1
C10,-2.161,2.410,-2.028,-0.5,-0.3,0.3
C11,-3.014,3.133,-1.208,-3.1,1.6,1.2
C12,-2.757,3.186,0.161,4.6,-5.1,-9.3
C13,-1.662,2.527,0.696,-121.5,-20.6,-615.5
C14,0.487,-0.907,-0.737,-0.3,1.5,-3.7
H15,1.078,-3.781,2.129,0.0,-0.4,-1.2
H16,1.482,-4.526,0.566,-0.8,0.0,0.6
H17,-0.124,-4.774,1.284,-2.8,-1.6,0.0
H18,1.925,-2.507,-0.438,0.2,0.5,-0.3
H19,0.977,-0.998,2.019,-0.5,-0.4,-0.5
H20,2.539,-1.812,1.808,-0.4,-0.1,0.0
H21,3.157,-0.219,0.020,0.4,0.4,-0.3
H22,2.535,0.821,1.306,0.5,1.0,1.3
H23,1.485,1.025,-1.148,-1.0,-0.8,0.3
H24,-0.416,1.174,-2.163,0.0,-0.5,-0.9
H25,-2.352,2.354,-3.091,0.9,-0.1,0.6
H26,-3.869,3.644,-1.625,-0.3,0.4,-0.9
H27,-3.414,3.741,0.815,0.2,0.7,0.5
H28,-1.474,2.557,1.628,125.7,21.4,635.4
H29,-0.581,-0.881,-0.527,-0.6,-0.2,0.3
H30,0.611,-1.105,-1.801,0.4,0.4,1.5